Calculated electron affinities of radicals (gas phase, 298.15 K, ±1.9 kJ/mol)

| radical | anion | electron affinity (kJ/mol) |
| --- | --- | --- |
| COC(=N)C[NH] | COC(=N)C[NH-] | 119.5 |
| COC(=N)C[CH]C#N | COC(=N)C[CH-]C#N | 182.2 |
| COC(=N)CC[O] | COC(=N)CC[O-] | 230.9 |
| COC(=O)[CH]C(=N)OCC1CCC1 | COC(=O)[CH-]C(=N)OCC1CCC1 | 239.8 |